Bond lengths and angles (computed, gas phase, atoms numbered as in the SMILES, hydrogens last)

NC[C@@]1(OC(F)(F)F)CO[C@H](F)C[C@H](N)S1

bond,length (Å)
N1-C2,1.455
C2-C3,1.525
C3-O4,1.447
O4-C5,1.344
C5-F6,1.323
C5-F7,1.338
C5-F8,1.332
C3-C9,1.528
C9-O10,1.422
O10-C11,1.379
C11-F12,1.385
C11-C13,1.515
C13-C14,1.521
C14-N15,1.444
C14-S16,1.846
S16-C3,1.834
N1-H17,1.009
N1-H18,1.010
C2-H19,1.093
C2-H20,1.088
C9-H21,1.086
C9-H22,1.087
C11-H23,1.089
C13-H24,1.090
C13-H25,1.090
C14-H26,1.089
N15-H27,1.012
N15-H28,1.013

angle,value (degrees)
N1-C2-C3,110.5
C2-C3-O4,103.0
C2-C3-C9,111.3
C2-C3-S16,109.6
O4-C3-C9,112.4
O4-C3-S16,105.1
C9-C3-S16,114.5
C3-O4-C5,122.0
O4-C5-F6,107.4
O4-C5-F7,112.4
O4-C5-F8,113.9
F6-C5-F7,107.7
F6-C5-F8,108.5
F7-C5-F8,106.8

C[Si](C)(C)n1nnnc1C(F)(F)F

bond,length (Å)
C1-Si2,1.847
Si2-C3,1.851
Si2-C4,1.852
Si2-N5,1.821
N5:N6,1.361
N6:N7,1.287
N7:N8,1.355
N8:C9,1.309
C9-C10,1.496
C10-F11,1.342
C10-F12,1.318
C10-F13,1.336
C9:N5,1.347
C1-H14,1.092
C1-H15,1.088
C1-H16,1.089
C3-H17,1.090
C3-H18,1.089
C3-H19,1.091
C4-H20,1.090
C4-H21,1.092
C4-H22,1.088

angle,value (degrees)
C1-Si2-C3,112.8
C1-Si2-C4,111.8
C1-Si2-N5,104.5
C3-Si2-C4,113.1
C3-Si2-N5,106.4
C4-Si2-N5,107.6
Si2-N5-N6,117.9
Si2-N5-C9,136.9
N6-N5-C9,105.2
N5-N6-N7,108.0
N6-N7-N8,110.9
N7-N8-C9,104.9
N8-C9-C10,123.7
N8-C9-N5,111.1

NC[C@@H](CS)c1ccc(Cl)cc1

bond,length (Å)
N1-C2,1.460
C2-C3,1.533
C3-C4,1.528
C4-S5,1.813
C3-C6,1.511
C6:C7,1.396
C7:C8,1.391
C8:C9,1.387
C9-Cl10,1.732
C9:C11,1.388
C11:C12,1.389
C12:C6,1.396
N1-H13,1.010
N1-H14,1.012
C2-H15,1.090
C2-H16,1.095
C3-H17,1.093
C4-H18,1.088
C4-H19,1.089
S5-H20,1.338
C7-H21,1.081
C8-H22,1.080
C11-H23,1.080
C12-H24,1.083

angle,value (degrees)
N1-C2-C3,110.9
C2-C3-C4,111.5
C2-C3-C6,110.7
C4-C3-C6,111.9
C3-C4-S5,113.9
C3-C6-C7,122.1
C3-C6-C12,119.7
C7-C6-C12,118.1
C6-C7-C8,121.1
C7-C8-C9,119.3
C8-C9-Cl10,119.6
C8-C9-C11,120.9
Cl10-C9-C11,119.5
C9-C11-C12,119.0

C=CCc1cccc(/C=C\P(C)C)c1

bond,length (Å)
C1=C2,1.332
C2-C3,1.506
C3-C4,1.502
C4:C5,1.394
C5:C6,1.390
C6:C7,1.388
C7:C8,1.399
C8-C9,1.468
C9=C10,1.345
C10-P11,1.818
P11-C12,1.837
P11-C13,1.840
C8:C14,1.398
C14:C4,1.392
C1-H15,1.080
C1-H16,1.082
C2-H17,1.085
C3-H18,1.093
C3-H19,1.093
C5-H20,1.082
C6-H21,1.081
C7-H22,1.082
C9-H23,1.086
C10-H24,1.086
C12-H25,1.089
C12-H26,1.091
C12-H27,1.089
C13-H28,1.088
C13-H29,1.090
C13-H30,1.090
C14-H31,1.084

angle,value (degrees)
C1-C2-C3,125.7
C2-C3-C4,113.9
C3-C4-C5,120.8
C3-C4-C14,120.1
C5-C4-C14,119.0
C4-C5-C6,120.3
C5-C6-C7,120.1
C6-C7-C8,120.7
C7-C8-C9,118.6
C7-C8-C14,118.3
C9-C8-C14,123.0
C8-C9-C10,129.1
C9-C10-P11,130.3
C10-P11-C12,97.8